# Deprotonation enthalpies (computed, isolated molecules, 298.15 K, ±2 kJ/mol)

## Nc1ccc(CS(=O)(=O)O)cc1

ion formed: atom | deprotonation enthalpy (kJ/mol)
- Nc1ccc(CS(=O)(=O)[O-])cc1: O | 1331.4
- [NH-]c1ccc(CS(=O)(=O)O)cc1: N | 1473.7
- Nc1ccc([CH-]S(=O)(=O)O)cc1: C | 1486.8

## CC(=O)c1c[nH]c2cc(N(C)C)ccc12

- CC(=O)c1c[n-]c2cc(N(C)C)ccc12: N | 1411.7
- [CH2-]C(=O)c1c[nH]c2cc(N(C)C)ccc12: C | 1544.0